# Electron affinities of radicals, computed (gas phase, 298.15 K, ±1.9 kJ/mol)

radical: anion, electron affinity (kJ/mol)
[NH]c1ncccc1O: [NH-]c1ncccc1O, 206.3
Nc1ncccc1[O]: Nc1ncccc1[O-], 207.6